Enthalpies of isomers, computed (isolated molecules, 298.15 K)

C8H13N3O7S2 (±4 kJ/mol)

isomer	enthalpy above the lowest of these (kJ/mol)
CS(=O)(=O)[C@H]1CC[C@]1(C#N)NOCS(=O)(=O)C[N+](=O)[O-]	407
Cc1cc(S(=O)(=O)CC(N)=O)oc1N(O)CS(N)(=O)=O	0

C11H16N2OS (±1 kJ/mol)

isomer	enthalpy above the lowest of these (kJ/mol)
CO[C@H]1CCCC[C@@H]1/C=C\c1nncs1	5
CO[C@H]1CCCC[C@H]1/C=C\c1nncs1	5
CO[C@H]1CCCC[C@H]1/C=C/c1nncs1	4
CO[C@H]1CCCC[C@@H]1/C=C/c1nncs1	0

C7H12O (±1.5 kJ/mol)

isomer	enthalpy above the lowest of these (kJ/mol)
C=C(O)CC1CCC1	46
C/C(O)=C/C1CCC1	43
C=C(C)/C=C(\O)CC	0

C9H18N2O4S (±3 kJ/mol)

isomer	enthalpy above the lowest of these (kJ/mol)
CN[C@H]1CC[C@@H](C(=O)[C@@H](OC)S(N)(=O)=O)C1	81
CCO[C@H]1CCO[C@@H](S)N1[C@](C)(O)C(N)=O	0

C12H21F2N3O (±1.2 kJ/mol)

isomer	enthalpy above the lowest of these (kJ/mol)
CCNC(=O)[C@]12CCN[C@@H]1NCC[C@H](C(F)F)C2	7
CCNC(=O)[C@]12CCN[C@H]1NCC[C@@H](C(F)F)C2	3
CCNC(=O)[C@]12CCN[C@H]1NCC[C@H](C(F)F)C2	1
CCNC(=O)[C@]12CCN[C@@H]1NCC[C@@H](C(F)F)C2	0

C4H7ClN2O2S (±1.9 kJ/mol)

isomer	enthalpy above the lowest of these (kJ/mol)
CC(=O)ONC(=S)NCCl	173
O=C(O)CNC(=S)NCCl	8
COC(=O)NC(=S)NCCl	0

C7H14N2Si (±0.8 kJ/mol)

isomer	enthalpy above the lowest of these (kJ/mol)
C[Si](C)(C)[N@]1C[C@@H]1CC#N	9
C[Si](C)(C)[N@]1C[C@H]1CC#N	0

C12H22F3N2OP (±1.2 kJ/mol)

isomer	enthalpy above the lowest of these (kJ/mol)
CP(C)[C@H]1C[C@@H]2CCNC[C@H]2N[C@@H](OC(F)(F)F)C1	13
CP(C)[C@H]1C[C@H]2CCNC[C@H]2N[C@H](OC(F)(F)F)C1	8
CP(C)[C@H]1C[C@H]2CCNC[C@@H]2N[C@H](OC(F)(F)F)C1	1
CP(C)[C@H]1C[C@@H]2CCNC[C@H]2N[C@H](OC(F)(F)F)C1	0